## Computed bond lengths and angles of BrN1CCOCC1 (gas phase, atoms numbered as in the SMILES, hydrogens last)

bond	length (Å)
Br1-N2	1.914
N2-C3	1.472
C3-C4	1.516
C4-O5	1.418
O5-C6	1.418
C6-C7	1.516
C7-N2	1.471
C3-H8	1.093
C3-H9	1.088
C4-H10	1.088
C4-H11	1.095
C6-H12	1.095
C6-H13	1.088
C7-H14	1.088
C7-H15	1.093

angle	value (degrees)
Br1-N2-C3	109.1
Br1-N2-C7	109.1
C3-N2-C7	109.5
N2-C3-C4	113.9
C3-C4-O5	110.5
C4-O5-C6	110.5
O5-C6-C7	110.6
C6-C7-N2	113.9